Effects of one substituent, calculated (gas phase, 298.15 K, machine-learned potential, ±0.5 kcal/mol)

Bond dissociation enthalpy:

substituent: molecule | product | bond dissociation enthalpy (kcal/mol)
formyl: CSc1cc2cccc(C=O)c2[nH]1 | CSc1cc2[c]ccc(C=O)c2[nH]1 + [H] | 113.0
carboxy: CSc1cc2cccc(C(=O)O)c2[nH]1 | CSc1cc2[c]ccc(C(=O)O)c2[nH]1 + [H] | 113.0
H: CSc1cc2ccccc2[nH]1 | CSc1cc2[c]cccc2[nH]1 + [H] | 113.1
methylsulfonyl: CSc1cc2cccc(S(C)(=O)=O)c2[nH]1 | CSc1cc2[c]ccc(S(C)(=O)=O)c2[nH]1 + [H] | 113.2
aminomethyl: CSc1cc2cccc(CN)c2[nH]1 | CSc1cc2[c]ccc(CN)c2[nH]1 + [H] | 113.2
benzyl: CSc1cc2cccc(Cc3ccccc3)c2[nH]1 | CSc1cc2[c]ccc(Cc3ccccc3)c2[nH]1 + [H] | 113.3
cyclopropyl: CSc1cc2cccc(C3CC3)c2[nH]1 | CSc1cc2[c]ccc(C3CC3)c2[nH]1 + [H] | 113.3
ethyl: CCc1cccc2cc(SC)[nH]c12 | CCc1cc[c]c2cc(SC)[nH]c12 + [H] | 113.4
isopropyl: CSc1cc2cccc(C(C)C)c2[nH]1 | CSc1cc2[c]ccc(C(C)C)c2[nH]1 + [H] | 113.4
methyl: CSc1cc2cccc(C)c2[nH]1 | CSc1cc2[c]ccc(C)c2[nH]1 + [H] | 113.4
ethynyl: C#Cc1cccc2cc(SC)[nH]c12 | C#Cc1cc[c]c2cc(SC)[nH]c12 + [H] | 113.4
nitro: CSc1cc2cccc([N+](=O)[O-])c2[nH]1 | CSc1cc2[c]ccc([N+](=O)[O-])c2[nH]1 + [H] | 113.5
bromo: CSc1cc2cccc(Br)c2[nH]1 | CSc1cc2[c]ccc(Br)c2[nH]1 + [H] | 113.6
dimethylamino: CSc1cc2cccc(N(C)C)c2[nH]1 | CSc1cc2[c]ccc(N(C)C)c2[nH]1 + [H] | 113.7
chloro: CSc1cc2cccc(Cl)c2[nH]1 | CSc1cc2[c]ccc(Cl)c2[nH]1 + [H] | 113.7
acetamido: CSc1cc2cccc(NC(C)=O)c2[nH]1 | CSc1cc2[c]ccc(NC(C)=O)c2[nH]1 + [H] | 113.8
amino: CSc1cc2cccc(N)c2[nH]1 | CSc1cc2[c]ccc(N)c2[nH]1 + [H] | 114.0
fluoro: CSc1cc2cccc(F)c2[nH]1 | CSc1cc2[c]ccc(F)c2[nH]1 + [H] | 114.0
methoxy: COc1cccc2cc(SC)[nH]c12 | COc1cc[c]c2cc(SC)[nH]c12 + [H] | 114.1
hydroxy: CSc1cc2cccc(O)c2[nH]1 | CSc1cc2[c]ccc(O)c2[nH]1 + [H] | 114.1

substituent: molecule | product | bond dissociation enthalpy (kcal/mol)
dimethylamino: COc1cccc(C(=O)NCN(C)C)c1 | COc1c[c]ccc1 + CN(C)CN[C]=O | 101.1
cyclopropyl: COc1cccc(C(=O)NCC2CC2)c1 | COc1c[c]ccc1 + O=[C]NCC1CC1 | 101.3
ethyl: CCCNC(=O)c1cccc(OC)c1 | CCCN[C]=O + COc1c[c]ccc1 | 101.4
methyl: CCNC(=O)c1cccc(OC)c1 | CCN[C]=O + COc1c[c]ccc1 | 101.5
H: CNC(=O)c1cccc(OC)c1 | CN[C]=O + COc1c[c]ccc1 | 101.5
amino: COc1cccc(C(=O)NCN)c1 | COc1c[c]ccc1 + NCN[C]=O | 101.7
hydroxymethyl: COc1cccc(C(=O)NCCO)c1 | COc1c[c]ccc1 + O=[C]NCCO | 101.7
phenyl: COc1cccc(C(=O)NCc2ccccc2)c1 | COc1c[c]ccc1 + O=[C]NCc1ccccc1 | 101.9
methylthio: COc1cccc(C(=O)NCSC)c1 | COc1c[c]ccc1 + CSCN[C]=O | 101.9
ethynyl: C#CCNC(=O)c1cccc(OC)c1 | C#CCN[C]=O + COc1c[c]ccc1 | 102.1
acetoxy: COc1cccc(C(=O)NCOC(C)=O)c1 | COc1c[c]ccc1 + CC(=O)OCN[C]=O | 102.5
acetyl: COc1cccc(C(=O)NCC(C)=O)c1 | COc1c[c]ccc1 + CC(=O)CN[C]=O | 102.5
methoxycarbonyl: COC(=O)CNC(=O)c1cccc(OC)c1 | COC(=O)CN[C]=O + COc1c[c]ccc1 | 102.5
carboxy: COc1cccc(C(=O)NCC(=O)O)c1 | COc1c[c]ccc1 + O=[C]NCC(=O)O | 102.7
chloro: COc1cccc(C(=O)NCCl)c1 | COc1c[c]ccc1 + O=[C]NCCl | 102.7
acetamido: COc1cccc(C(=O)NCNC(C)=O)c1 | COc1c[c]ccc1 + CC(=O)NCN[C]=O | 102.9
carbamoyl: COc1cccc(C(=O)NCC(N)=O)c1 | COc1c[c]ccc1 + NC(=O)CN[C]=O | 102.9
cyano: COc1cccc(C(=O)NCC#N)c1 | COc1c[c]ccc1 + N#CCN[C]=O | 103.1
methylsulfonyl: COc1cccc(C(=O)NCS(C)(=O)=O)c1 | COc1c[c]ccc1 + CS(=O)(=O)CN[C]=O | 103.8
nitro: COc1cccc(C(=O)NC[N+](=O)[O-])c1 | COc1c[c]ccc1 + O=[C]NC[N+](=O)[O-] | 104.5

Deprotonation enthalpy:

substituent: molecule | product | deprotonation enthalpy (kcal/mol)
nitro: COCNC(=O)NC[N+](=O)[O-] | COCNC(=O)N[CH-][N+](=O)[O-] | 343.0
acetyl: COCNC(=O)NCC(C)=O | COCNC(=O)N[CH-]C(C)=O | 346.8
formyl: COCNC(=O)NCC=O | COCNC(=O)N[CH-]C=O | 350.6
methylsulfonyl: COCNC(=O)NCS(C)(=O)=O | COCNC(=O)N[CH-]S(C)(=O)=O | 353.3
carboxy: COCNC(=O)NCC(=O)O | COCNC(=O)N[CH-]C(=O)O | 354.1
methoxycarbonyl: COCNC(=O)NCC(=O)OC | COCNC(=O)N[CH-]C(=O)OC | 354.3
cyano: COCNC(=O)NCC#N | COCNC(=O)N[CH-]C#N | 356.5
carbamoyl: COCNC(=O)NCC(N)=O | COCNC(=O)N[CH-]C(N)=O | 357.9